# Bond lengths and angles (calculated, isolated molecules, atoms numbered as in the SMILES, hydrogens last)

## CSc1cc([C@@H](Cl)CO)c2ncc(NN)nc2c1

{"bond": "C1-S2", "length_angstrom": 1.794}
{"bond": "S2-C3", "length_angstrom": 1.752}
{"bond": "C3:C4", "length_angstrom": 1.418}
{"bond": "C4:C5", "length_angstrom": 1.370}
{"bond": "C5-C6", "length_angstrom": 1.504}
{"bond": "C6-Cl7", "length_angstrom": 1.797}
{"bond": "C6-C8", "length_angstrom": 1.523}
{"bond": "C8-O9", "length_angstrom": 1.406}
{"bond": "C5:C10", "length_angstrom": 1.421}
{"bond": "C10:N11", "length_angstrom": 1.368}
{"bond": "N11:C12", "length_angstrom": 1.300}
{"bond": "C12:C13", "length_angstrom": 1.434}
{"bond": "C13-N14", "length_angstrom": 1.373}
{"bond": "N14-N15", "length_angstrom": 1.408}
{"bond": "C13:N16", "length_angstrom": 1.308}
{"bond": "N16:C17", "length_angstrom": 1.368}
{"bond": "C17:C18", "length_angstrom": 1.409}
{"bond": "C18:C3", "length_angstrom": 1.377}
{"bond": "C17:C10", "length_angstrom": 1.410}
{"bond": "C1-H19", "length_angstrom": 1.087}
{"bond": "C1-H20", "length_angstrom": 1.088}
{"bond": "C1-H21", "length_angstrom": 1.088}
{"bond": "C4-H22", "length_angstrom": 1.081}
{"bond": "C6-H23", "length_angstrom": 1.085}
{"bond": "C8-H24", "length_angstrom": 1.089}
{"bond": "C8-H25", "length_angstrom": 1.095}
{"bond": "O9-H26", "length_angstrom": 0.961}
{"bond": "C12-H27", "length_angstrom": 1.085}
{"bond": "N14-H28", "length_angstrom": 1.005}
{"bond": "N15-H29", "length_angstrom": 1.012}
{"bond": "N15-H30", "length_angstrom": 1.016}
{"bond": "C18-H31", "length_angstrom": 1.079}

{"angle": "C1-S2-C3", "value_degrees": 102.5}
{"angle": "S2-C3-C4", "value_degrees": 115.1}
{"angle": "S2-C3-C18", "value_degrees": 124.6}
{"angle": "C4-C3-C18", "value_degrees": 120.3}
{"angle": "C3-C4-C5", "value_degrees": 121.2}
{"angle": "C4-C5-C6", "value_degrees": 123.2}
{"angle": "C4-C5-C10", "value_degrees": 119.1}
{"angle": "C6-C5-C10", "value_degrees": 117.6}
{"angle": "C5-C6-Cl7", "value_degrees": 112.2}
{"angle": "C5-C6-C8", "value_degrees": 110.9}
{"angle": "Cl7-C6-C8", "value_degrees": 108.2}
{"angle": "C6-C8-O9", "value_degrees": 112.8}
{"angle": "C5-C10-N11", "value_degrees": 119.3}
{"angle": "C5-C10-C17", "value_degrees": 119.9}

## CO/C=C/C(=O)CC1CC1

{"bond": "C1-O2", "length_angstrom": 1.419}
{"bond": "O2-C3", "length_angstrom": 1.337}
{"bond": "C3=C4", "length_angstrom": 1.343}
{"bond": "C4-C5", "length_angstrom": 1.476}
{"bond": "C5=O6", "length_angstrom": 1.216}
{"bond": "C5-C7", "length_angstrom": 1.516}
{"bond": "C7-C8", "length_angstrom": 1.499}
{"bond": "C8-C9", "length_angstrom": 1.501}
{"bond": "C9-C10", "length_angstrom": 1.506}
{"bond": "C10-C8", "length_angstrom": 1.498}
{"bond": "C1-H11", "length_angstrom": 1.084}
{"bond": "C1-H12", "length_angstrom": 1.090}
{"bond": "C1-H13", "length_angstrom": 1.090}
{"bond": "C3-H14", "length_angstrom": 1.081}
{"bond": "C4-H15", "length_angstrom": 1.080}
{"bond": "C7-H16", "length_angstrom": 1.096}
{"bond": "C7-H17", "length_angstrom": 1.094}
{"bond": "C8-H18", "length_angstrom": 1.080}
{"bond": "C9-H19", "length_angstrom": 1.081}
{"bond": "C9-H20", "length_angstrom": 1.079}
{"bond": "C10-H21", "length_angstrom": 1.080}
{"bond": "C10-H22", "length_angstrom": 1.078}

{"angle": "C1-O2-C3", "value_degrees": 116.2}
{"angle": "O2-C3-C4", "value_degrees": 127.9}
{"angle": "C3-C4-C5", "value_degrees": 118.8}
{"angle": "C4-C5-O6", "value_degrees": 122.9}
{"angle": "C4-C5-C7", "value_degrees": 115.4}
{"angle": "O6-C5-C7", "value_degrees": 121.7}
{"angle": "C5-C7-C8", "value_degrees": 113.6}
{"angle": "C7-C8-C9", "value_degrees": 119.0}
{"angle": "C7-C8-C10", "value_degrees": 119.1}
{"angle": "C9-C8-C10", "value_degrees": 60.3}
{"angle": "C8-C9-C10", "value_degrees": 59.8}
{"angle": "C9-C10-C8", "value_degrees": 60.0}

## N[C@@H]1CCCS1

{"bond": "N1-C2", "length_angstrom": 1.447}
{"bond": "C2-C3", "length_angstrom": 1.525}
{"bond": "C3-C4", "length_angstrom": 1.523}
{"bond": "C4-C5", "length_angstrom": 1.523}
{"bond": "C5-S6", "length_angstrom": 1.824}
{"bond": "S6-C2", "length_angstrom": 1.852}
{"bond": "N1-H7", "length_angstrom": 1.011}
{"bond": "N1-H8", "length_angstrom": 1.012}
{"bond": "C2-H9", "length_angstrom": 1.087}
{"bond": "C3-H10", "length_angstrom": 1.091}
{"bond": "C3-H11", "length_angstrom": 1.089}
{"bond": "C4-H12", "length_angstrom": 1.092}
{"bond": "C4-H13", "length_angstrom": 1.090}
{"bond": "C5-H14", "length_angstrom": 1.087}
{"bond": "C5-H15", "length_angstrom": 1.089}

{"angle": "N1-C2-C3", "value_degrees": 111.3}
{"angle": "N1-C2-S6", "value_degrees": 115.2}
{"angle": "C3-C2-S6", "value_degrees": 104.3}
{"angle": "C2-C3-C4", "value_degrees": 107.1}
{"angle": "C3-C4-C5", "value_degrees": 105.7}
{"angle": "C4-C5-S6", "value_degrees": 105.9}
{"angle": "C5-S6-C2", "value_degrees": 94.5}